## Computed acidities (isolated molecules, 298.15 K, from a machine-learned potential, ±0.03 eV)

### CCn1ncnc1C(=O)N(CN)c1cnc2c(n1)CCNC2

| ion formed | atom | deprotonation enthalpy (eV) |
| --- | --- | --- |
| CCn1ncnc1C(=O)N(CN)c1cnc2c(n1)CC[N-]C2 | N | 16.245 |

### CCn1ncnc1Oc1cn(C(N)=O)cc1C

| ion formed | atom | deprotonation enthalpy (eV) |
| --- | --- | --- |
| CCn1ncnc1Oc1cn(C([NH-])=O)cc1C | N | 14.941 |

### CCn1nnc(B(O)O)c1B(O)O

| ion formed | atom | deprotonation enthalpy (eV) |
| --- | --- | --- |
| CCn1nnc(B(O)O)c1B([O-])O | O | 13.972 |
| CCn1nnc(B([O-])O)c1B(O)O | O | 14.832 |